**Tautomeric equilibria (computed, gas phase, 298.15 K, ±1.9 kJ/mol)**

tautomer A	tautomer B	ΔH (A to B) (kJ/mol)	ΔG (A to B) (kJ/mol)
C=C(O)OCC#CCF	CC(=O)OCC#CCF	-109.5	-111.6
CC=C1C=C(C2CC2)N=N1	C=Cc1cc(C2CC2)n[nH]1	-81.0	-80.1
C=Cc1cc(C2CC2)[nH]n1	C=Cc1cc(C2CC2)n[nH]1	-0.4	-0.8
C#Cc1cccc(C(O)=NCC#N)c1	C#Cc1cccc(C(=O)NCC#N)c1	-53.2	-55.6
C=C(O)SCC#CC	CC#CCSC(C)=O	-80.5	-84.7